## Bonds broken and formed, computed (isolated molecules, 298.15 K, bond dissociation enthalpies in kJ/mol, machine-learned potential, ±2 kJ/mol)

C=CCCOC(C)=N + CCl → CCOC(C)=N + C=CCCl; broken C-C in C=CCCOC(C)=N 312.1, C-Cl in CCl 349.7; formed C-C in CCOC(C)=N 376.3, C-Cl in C=CCCl 290.4; ΔH 661.8 - 666.7 = -4.9 kJ/mol